## Conformers (computed, gas phase, atoms numbered as in the SMILES, hydrogens last, from a machine-learned potential, ±0.004 eV)

### C=C[C@H](N/C=C/C(C)=O)B(O)O

conformer: shape | relative energy (eV)
- 1: C1-C2-C3-N4 -128°; C2-C3-N4-C5 170°; C3-N4-C5-C6 11°; C5-C6-C7-C8 179°; C2-C3-B10-O11 92° | 0.000
- 2: C1-C2-C3-N4 -125°; C2-C3-N4-C5 -180°; C3-N4-C5-C6 4°; C5-C6-C7-C8 179°; C2-C3-B10-O11 77° | 0.117
- 3: C1-C2-C3-N4 -129°; C2-C3-N4-C5 -179°; C3-N4-C5-C6 1°; C5-C6-C7-C8 177°; C2-C3-B10-O11 -102° | 0.193
- 4: C1-C2-C3-N4 -126°; C2-C3-N4-C5 179°; C3-N4-C5-C6 3°; C5-C6-C7-C8 178°; C2-C3-B10-O11 74° | 0.193
- 5: C1-C2-C3-N4 -128°; C2-C3-N4-C5 -179°; C3-N4-C5-C6 4°; C5-C6-C7-C8 1°; C2-C3-B10-O11 -100° | 0.213

### C=C[C@H](N/C=C\C(C)=O)B(O)O

- 1: C1-C2-C3-N4 -135°; C2-C3-N4-C5 58°; C3-N4-C5-C6 175°; C5-C6-C7-C8 179°; C2-C3-B10-O11 144°; hydrogen bond N4-H···O9 1.94 Å | 0.000
- 2: C1-C2-C3-N4 -130°; C2-C3-N4-C5 42°; C3-N4-C5-C6 171°; C5-C6-C7-C8 179°; C2-C3-B10-O11 98°; hydrogen bond N4-H···O9 1.86 Å | 0.017
- 3: C1-C2-C3-N4 -122°; C2-C3-N4-C5 79°; C3-N4-C5-C6 -169°; C5-C6-C7-C8 179°; C2-C3-B10-O11 -38°; hydrogen bond N4-H···O9 1.87 Å | 0.026

### O=CN(CCO)CC(F)(F)F

- 1: O1-C2-N3-C4 -2°; C2-N3-C4-C5 -84°; N3-C4-C5-O6 -63°; C4-C5-O6-H17 173°; C2-N3-C7-C8 -97° | 0.000
- 2: O1-C2-N3-C4 3°; C2-N3-C4-C5 -65°; N3-C4-C5-O6 92°; C4-C5-O6-H17 -50°; C2-N3-C7-C8 101°; hydrogen bond O6-H···O1 1.91 Å | 0.018
- 3: O1-C2-N3-C4 4°; C2-N3-C4-C5 -62°; N3-C4-C5-O6 91°; C4-C5-O6-H17 -51°; C2-N3-C7-C8 -94°; hydrogen bond O6-H···O1 1.88 Å | 0.034
- 4: O1-C2-N3-C4 2°; C2-N3-C4-C5 88°; N3-C4-C5-O6 64°; C4-C5-O6-H17 84°; C2-N3-C7-C8 100° | 0.053
- 5: O1-C2-N3-C4 -179°; C2-N3-C4-C5 -82°; N3-C4-C5-O6 68°; C4-C5-O6-H17 -164°; C2-N3-C7-C8 110° | 0.073

### OCCCC(Cl)Cl

- 1: H8-O1-C2-C3 -59°; O1-C2-C3-C4 -66°; C2-C3-C4-C5 64°; C3-C4-C5-Cl6 59° | 0.000
- 2: H8-O1-C2-C3 -180°; O1-C2-C3-C4 62°; C2-C3-C4-C5 -175°; C3-C4-C5-Cl6 175° | 0.008
- 3: H8-O1-C2-C3 179°; O1-C2-C3-C4 60°; C2-C3-C4-C5 175°; C3-C4-C5-Cl6 -63° | 0.021
- 4: H8-O1-C2-C3 68°; O1-C2-C3-C4 50°; C2-C3-C4-C5 51°; C3-C4-C5-Cl6 -179° | 0.021
- 5: H8-O1-C2-C3 -67°; O1-C2-C3-C4 -60°; C2-C3-C4-C5 179°; C3-C4-C5-Cl6 -62° | 0.023

### COCOCCC#N

- 1: C1-O2-C3-O4 -66°; O2-C3-O4-C5 -65°; C3-O4-C5-C6 167°; O4-C5-C6-C7 -65° | 0.000
- 2: C1-O2-C3-O4 -67°; O2-C3-O4-C5 -66°; C3-O4-C5-C6 -179°; O4-C5-C6-C7 180° | 0.019
- 3: C1-O2-C3-O4 71°; O2-C3-O4-C5 76°; C3-O4-C5-C6 -77°; O4-C5-C6-C7 -56° | 0.028
- 4: C1-O2-C3-O4 68°; O2-C3-O4-C5 66°; C3-O4-C5-C6 172°; O4-C5-C6-C7 -65° | 0.029
- 5: C1-O2-C3-O4 70°; O2-C3-O4-C5 72°; C3-O4-C5-C6 -89°; O4-C5-C6-C7 -174° | 0.037

### O=C(CC(=O)[N+](=O)[O-])OC(F)(F)F

- 1: O1-C2-C3-C4 20°; C2-C3-C4-O5 -119°; C3-C4-N6-O7 8°; O1-C2-O9-C10 1°; C2-O9-C10-F11 -61° | 0.000
- 2: O1-C2-C3-C4 153°; C2-C3-C4-O5 125°; C3-C4-N6-O7 -2°; O1-C2-O9-C10 -3°; C2-O9-C10-F11 -179° | 0.016
- 3: O1-C2-C3-C4 -103°; C2-C3-C4-O5 1°; C3-C4-N6-O7 2°; O1-C2-O9-C10 3°; C2-O9-C10-F11 -63° | 0.040